Electron affinities of radicals, calculated (gas phase, 298.15 K, from a machine-learned potential, ±0.6 kcal/mol)

radical: anion | electron affinity (kcal/mol)
C[Si](C)(C)c1ncc(C#N)c(N[O])n1: C[Si](C)(C)c1ncc(C#N)c(N[O-])n1 | 55.2
C[Si](C)(C)c1nc([NH])nnc1OB(O)O: C[Si](C)(C)c1nc([NH-])nnc1OB(O)O | 64.7
C[Si](C)(C)c1ncc(C#N)c([N]O)n1: C[Si](C)(C)c1ncc(C#N)c([N-]O)n1 | 69.2
C[Si](C)(C)c1nc(N)nnc1OB([O])O: C[Si](C)(C)c1nc(N)nnc1OB([O-])O | 82.6
C[Si](C)(C)c1nc(C(=O)c2cncnc2C([NH])=O)ccc1C#N: C[Si](C)(C)c1nc(C(=O)c2cncnc2C([NH-])=O)ccc1C#N | 89.5